Interaction energies, computed (isolated molecules, molecules kept rigid in the shapes that they have in contact, zero with the same shapes far apart, ±0.4 kJ/mol):

C=C=CCC#N and ClC(Cl)Cl, C···Cl

{"distance_angstrom": 3.12, "energy_kj_per_mol": -16.3}
{"distance_angstrom": 3.32, "energy_kj_per_mol": -23.9}
{"distance_angstrom": 3.52, "energy_kj_per_mol": -25.7}
{"distance_angstrom": 3.72, "energy_kj_per_mol": -24.6}
{"distance_angstrom": 3.92, "energy_kj_per_mol": -22.4}
{"distance_angstrom": 4.22, "energy_kj_per_mol": -18.5}
{"distance_angstrom": 4.52, "energy_kj_per_mol": -15.0}
{"distance_angstrom": 5.02, "energy_kj_per_mol": -10.5}
{"distance_angstrom": 5.52, "energy_kj_per_mol": -7.3}
{"distance_angstrom": 6.52, "energy_kj_per_mol": -3.6}
{"distance_angstrom": 7.52, "energy_kj_per_mol": -1.9}
{"distance_angstrom": 9.52, "energy_kj_per_mol": -0.6}

COCCCCl and COC, C···O

{"distance_angstrom": 2.71, "energy_kj_per_mol": -5.1}
{"distance_angstrom": 2.91, "energy_kj_per_mol": -11.8}
{"distance_angstrom": 3.11, "energy_kj_per_mol": -13.3}
{"distance_angstrom": 3.31, "energy_kj_per_mol": -12.6}
{"distance_angstrom": 3.51, "energy_kj_per_mol": -10.9}
{"distance_angstrom": 3.81, "energy_kj_per_mol": -8.2}
{"distance_angstrom": 4.11, "energy_kj_per_mol": -6.0}
{"distance_angstrom": 4.61, "energy_kj_per_mol": -3.5}
{"distance_angstrom": 5.11, "energy_kj_per_mol": -2.0}
{"distance_angstrom": 6.11, "energy_kj_per_mol": -0.8}
{"distance_angstrom": 7.11, "energy_kj_per_mol": -0.3}
{"distance_angstrom": 9.11, "energy_kj_per_mol": -0.1}

O=c1cccc[nH]1 and CC(C)C, C···C

{"distance_angstrom": 3.08, "energy_kj_per_mol": -7.3}
{"distance_angstrom": 3.28, "energy_kj_per_mol": -15.0}
{"distance_angstrom": 3.48, "energy_kj_per_mol": -16.7}
{"distance_angstrom": 3.68, "energy_kj_per_mol": -15.7}
{"distance_angstrom": 3.88, "energy_kj_per_mol": -13.7}
{"distance_angstrom": 4.18, "energy_kj_per_mol": -10.3}
{"distance_angstrom": 4.48, "energy_kj_per_mol": -7.5}
{"distance_angstrom": 4.98, "energy_kj_per_mol": -4.4}
{"distance_angstrom": 5.48, "energy_kj_per_mol": -2.5}
{"distance_angstrom": 6.48, "energy_kj_per_mol": -1.0}
{"distance_angstrom": 7.48, "energy_kj_per_mol": -0.5}
{"distance_angstrom": 9.48, "energy_kj_per_mol": -0.1}

C=C/C=C/C[SiH3] and CS, C···S

{"distance_angstrom": 3.52, "energy_kj_per_mol": -9.4}
{"distance_angstrom": 3.72, "energy_kj_per_mol": -14.1}
{"distance_angstrom": 3.92, "energy_kj_per_mol": -15.3}
{"distance_angstrom": 4.12, "energy_kj_per_mol": -14.5}
{"distance_angstrom": 4.32, "energy_kj_per_mol": -13.0}
{"distance_angstrom": 4.62, "energy_kj_per_mol": -10.4}
{"distance_angstrom": 4.92, "energy_kj_per_mol": -7.9}
{"distance_angstrom": 5.42, "energy_kj_per_mol": -5.0}
{"distance_angstrom": 5.92, "energy_kj_per_mol": -3.2}
{"distance_angstrom": 6.92, "energy_kj_per_mol": -1.4}
{"distance_angstrom": 7.92, "energy_kj_per_mol": -0.7}
{"distance_angstrom": 9.92, "energy_kj_per_mol": -0.2}

O[C@@H]1O[C@@H]1[SiH3] and NC=O, H···O

{"distance_angstrom": 1.36, "energy_kj_per_mol": -22.0}
{"distance_angstrom": 1.56, "energy_kj_per_mol": -56.1}
{"distance_angstrom": 1.76, "energy_kj_per_mol": -63.4}
{"distance_angstrom": 1.96, "energy_kj_per_mol": -59.5}
{"distance_angstrom": 2.16, "energy_kj_per_mol": -51.7}
{"distance_angstrom": 2.46, "energy_kj_per_mol": -39.3}
{"distance_angstrom": 2.76, "energy_kj_per_mol": -29.1}
{"distance_angstrom": 3.26, "energy_kj_per_mol": -17.8}
{"distance_angstrom": 3.76, "energy_kj_per_mol": -11.3}
{"distance_angstrom": 4.76, "energy_kj_per_mol": -5.1}
{"distance_angstrom": 5.76, "energy_kj_per_mol": -2.7}
{"distance_angstrom": 7.76, "energy_kj_per_mol": -1.1}

N[C@@H]1CO1 and CC#N, O···C

{"distance_angstrom": 2.76, "energy_kj_per_mol": -11.7}
{"distance_angstrom": 2.96, "energy_kj_per_mol": -25.4}
{"distance_angstrom": 3.16, "energy_kj_per_mol": -28.4}
{"distance_angstrom": 3.36, "energy_kj_per_mol": -26.8}
{"distance_angstrom": 3.56, "energy_kj_per_mol": -23.5}
{"distance_angstrom": 3.86, "energy_kj_per_mol": -18.4}
{"distance_angstrom": 4.16, "energy_kj_per_mol": -14.1}
{"distance_angstrom": 4.66, "energy_kj_per_mol": -9.1}
{"distance_angstrom": 5.16, "energy_kj_per_mol": -6.1}
{"distance_angstrom": 6.16, "energy_kj_per_mol": -2.9}
{"distance_angstrom": 7.16, "energy_kj_per_mol": -1.6}
{"distance_angstrom": 9.16, "energy_kj_per_mol": -0.7}